# Conformers of CO/C=C\C=C/CCO, computed (isolated molecules, atoms numbered as in the SMILES, hydrogens last, machine-learned potential, ±0.004 eV)

{"conformer": "1", "shape": "C1-O2-C3-C4 -176°; C3-C4-C5-C6 180°; C5-C6-C7-C8 97°; C6-C7-C8-O9 -64°; C7-C8-O9-H21 52°", "energy_above_the_lowest_ev": 0.000}
{"conformer": "2", "shape": "C1-O2-C3-C4 173°; C3-C4-C5-C6 178°; C5-C6-C7-C8 -83°; C6-C7-C8-O9 -59°; C7-C8-O9-H21 64°", "energy_above_the_lowest_ev": 0.068}
{"conformer": "3", "shape": "C1-O2-C3-C4 -172°; C3-C4-C5-C6 -179°; C5-C6-C7-C8 106°; C6-C7-C8-O9 177°; C7-C8-O9-H21 179°", "energy_above_the_lowest_ev": 0.083}
{"conformer": "4", "shape": "C1-O2-C3-C4 171°; C3-C4-C5-C6 179°; C5-C6-C7-C8 -110°; C6-C7-C8-O9 -174°; C7-C8-O9-H21 -63°", "energy_above_the_lowest_ev": 0.088}